Conformers of Cc1ccc(F)c(O)c1OC#N, calculated (isolated molecules, atoms numbered as in the SMILES, hydrogens last, machine-learned potential, ±0.004 eV)

{"conformer": "1", "shape": "C5-C7-O8-H18 -3°; C7-C9-O10-C11 -74°", "relative_energy_ev": 0.000}
{"conformer": "2", "shape": "C5-C7-O8-H18 178°; C7-C9-O10-C11 -120°", "relative_energy_ev": 0.025}

18
Cc1ccc(F)c(O)c1OC#N conformer 1, 0.000 eV
C 1.2560 1.7620 -1.0026
C 0.7274 0.6857 -0.1012
C 1.5017 0.1049 0.9005
C 0.9956 -0.9053 1.7134
C -0.2999 -1.3278 1.5175
F -0.8387 -2.2993 2.2803
C -1.1199 -0.7797 0.5393
O -2.3942 -1.1720 0.3383
C -0.5711 0.2186 -0.2533
O -1.3980 0.8283 -1.2177
C -1.6544 0.0966 -2.2575
N -1.8957 -0.5076 -3.2172
H 0.6102 2.6382 -0.9892
H 2.2529 2.0588 -0.6879
H 1.3102 1.4136 -2.0339
H 2.5172 0.4447 1.0431
H 1.5911 -1.3621 2.4891
H -2.5904 -1.8976 0.9390

18
Cc1ccc(F)c(O)c1OC#N conformer 2, 0.025 eV
C -0.7179 -1.3354 1.6042
C -0.6052 -0.3887 0.4452
C -1.6767 -0.1268 -0.4039
C -1.5604 0.7646 -1.4662
C -0.3626 1.4094 -1.6886
F -0.2365 2.2718 -2.6996
C 0.7439 1.1829 -0.8754
O 1.8990 1.8331 -1.1242
C 0.5811 0.2767 0.1642
O 1.7258 0.1230 0.9914
C 2.2232 -1.0748 1.0340
N 2.7033 -2.1272 1.1099
H -0.2965 -0.9012 2.5101
H -1.7628 -1.5688 1.7903
H -0.1874 -2.2674 1.4102
H -2.6195 -0.6230 -0.2251
H -2.3925 0.9704 -2.1224
H 2.5418 1.5815 -0.4541